**Geometry and vibrations (computed, gas phase, Å, at the energy minimum)**

COC/C=C/OCO, C5H10O3:

Vibrational wavenumbers, cm⁻¹: 49, 78, 114, 148, 215, 224, 265, 343, 378, 391, 500, 542, 673, 828, 945, 946, 971, 1008, 1061, 1098, 1122, 1165, 1185, 1198, 1229, 1288, 1309, 1326, 1374, 1402, 1406, 1451, 1476, 1495, 1499, 1519, 1529, 1707, 2987, 2996, 3062, 3065, 3092, 3127, 3141, 3190, 3200, 3842
Zero-point energy: 401.7 kJ/mol
Entropy at 298.15 K (vibrations below 60 cm^-1 counted as 60): 397.5 J/(mol K)
Rotational constants (GHz): 4.013, 0.949, 0.883

18
COC/C=C/OCO C5H10O3
H -3.13 1.85 0.19
C 0.38 0.15 0.55
H 1.77 -2.12 0.58
O -1.41 1.65 1.21
H 0.39 1.66 2.07
O 0.11 -2.75 -0.34
H 0.07 -0.71 1.12
H -1.97 0.74 -0.57
C 1.06 0.04 -0.60
H 0.39 2.28 0.42
C 1.42 -2.28 -0.44
H 2.07 -2.99 -0.96
C -0.01 1.50 1.07
O 1.53 -1.09 -1.19
C -2.08 1.68 -0.03
H -1.71 2.49 -0.66
H -0.18 -3.01 -1.22
H 1.31 0.91 -1.19

CP(C)/C(=N/O)NS(=O)(=O)COc1cc(F)sn1, C7H11FN3O4PS2:

Vibrational wavenumbers, cm⁻¹: 21, 26, 42, 58, 76, 90, 131, 146, 169, 182, 200, 210, 217, 236, 250, 258, 279, 298, 312, 329, 333, 359, 383, 435, 471, 505, 535, 539, 552, 561, 586, 627, 638, 683, 687, 707, 736, 749, 796, 815, 840, 858, 887, 908, 934, 955, 977, 1004, 1021, 1083, 1178, 1201, 1241, 1251, 1280, 1306, 1316, 1331, 1346, 1407, 1445, 1450, 1461, 1466, 1473, 1474, 1484, 1505, 1621, 1645, 3038, 3041, 3082, 3124, 3130, 3146, 3154, 3160, 3265, 3570, 3854
Zero-point energy: 527.2 kJ/mol
Entropy at 298.15 K (vibrations below 60 cm^-1 counted as 60): 595.9 J/(mol K)
Rotational constants (GHz): 0.464, 0.264, 0.206

29
CP(C)/C(=N/O)NS(=O)(=O)COc1cc(F)sn1 C7H11FN3O4PS2
O -0.57 -2.53 0.45
C -3.01 0.84 -0.29
C 1.48 -1.88 -3.20
C 2.46 -1.42 -2.39
N -1.37 -1.36 0.35
H -1.37 1.65 3.01
H -2.79 2.43 2.32
C -0.73 -0.34 0.79
H -3.64 1.73 -0.35
N 0.55 -0.50 1.32
S 0.03 -0.98 -3.02
H -2.80 0.67 2.59
C 2.11 1.32 0.01
H -3.56 0.04 0.21
P -1.50 1.33 0.62
H 2.86 2.08 0.22
O 2.77 -0.01 2.17
H 0.93 -1.43 1.28
F 1.56 -2.89 -4.05
C 1.93 -0.32 -1.66
C -2.18 1.52 2.31
O 1.02 1.75 2.30
H -1.16 -3.20 0.09
H 1.22 1.74 -0.44
N 0.69 0.02 -1.87
S 1.65 0.67 1.62
H 3.47 -1.80 -2.31
O 2.72 0.32 -0.77
H -2.76 0.53 -1.30

C[Si](C)(COC(F)(F)F)[C@@H](O)C[C@@H]1CC[C@@](Cl)(S(N)(=O)=O)S1, C10H19ClF3NO4S2Si:

Vibrational wavenumbers, cm⁻¹: 8, 15, 21, 27, 33, 44, 62, 74, 90, 110, 120, 138, 143, 152, 156, 176, 178, 184, 200, 205, 222, 242, 254, 276, 297, 305, 338, 348, 363, 384, 396, 420, 439, 443, 464, 480, 508, 522, 553, 578, 600, 623, 630, 635, 658, 676, 693, 708, 729, 756, 771, 785, 828, 842, 864, 870, 884, 887, 901, 912, 963, 1002, 1046, 1054, 1067, 1077, 1084, 1087, 1109, 1167, 1182, 1191, 1203, 1211, 1244, 1251, 1262, 1288, 1289, 1290, 1296, 1313, 1325, 1350, 1365, 1378, 1391, 1400, 1420, 1459, 1463, 1466, 1468, 1475, 1481, 1490, 1492, 1590, 2973, 3015, 3030, 3033, 3035, 3044, 3047, 3066, 3070, 3102, 3107, 3112, 3116, 3118, 3124, 3142, 3536, 3656, 3790
Zero-point energy: 801.7 kJ/mol
Entropy at 298.15 K (vibrations below 60 cm^-1 counted as 60): 734.7 J/(mol K)
Rotational constants (GHz): 0.510, 0.066, 0.063

41
C[Si](C)(COC(F)(F)F)[C@@H](O)C[C@@H]1CC[C@@](Cl)(S(N)(=O)=O)S1 C10H19ClF3NO4S2Si
C -3.00 -1.19 -1.86
O -3.78 -2.36 -2.24
H -1.12 -3.76 -2.55
H 0.48 4.34 2.63
C 2.63 2.26 2.29
H 1.58 4.60 3.90
H 1.51 -1.20 -0.63
H -2.60 -3.50 0.32
N 1.40 4.66 2.90
H -2.26 -2.03 1.25
C 1.74 0.64 0.40
H 3.92 2.31 0.57
O -1.28 0.53 0.16
H -2.79 -0.60 -2.75
H 0.73 -1.18 0.95
H 3.13 -0.44 1.62
C 3.72 1.63 1.40
C -0.50 -2.91 -2.25
F -5.57 -3.23 -3.08
H -0.98 -3.21 0.96
C -1.85 -2.73 0.52
Si -1.42 -1.83 -1.05
H -3.58 -0.58 -1.17
H 3.76 -0.04 0.01
O 2.21 4.20 0.63
C -0.41 -0.28 -0.65
H 4.63 1.51 1.97
H 1.76 1.34 -0.44
O 3.82 4.59 2.49
S 2.60 4.05 1.99
F -4.86 -1.37 -3.92
C 3.16 0.33 0.85
H 0.41 -3.31 -1.81
H -0.19 0.25 -1.59
F -5.77 -1.39 -1.98
S 1.04 1.51 1.85
C 0.91 -0.59 0.04
H -0.93 1.43 0.20
Cl 2.95 2.01 4.03
C -4.97 -2.08 -2.79
H -0.23 -2.37 -3.16

C=C(CO)CO/C=C\S, C6H10O2S:

Vibrational wavenumbers, cm⁻¹: 20, 55, 76, 125, 153, 210, 225, 235, 309, 342, 392, 452, 492, 593, 655, 709, 740, 748, 832, 885, 941, 943, 982, 993, 1034, 1074, 1109, 1126, 1234, 1238, 1279, 1302, 1316, 1372, 1399, 1446, 1476, 1500, 1510, 1682, 1712, 2715, 2990, 3034, 3036, 3103, 3154, 3173, 3229, 3256, 3871
Zero-point energy: 397.6 kJ/mol
Entropy at 298.15 K (vibrations below 60 cm^-1 counted as 60): 432.4 J/(mol K)
Rotational constants (GHz): 2.184, 0.727, 0.619

19
C=C(CO)CO/C=C\S C6H10O2S
C -0.09 2.04 1.20
C 0.97 -0.20 1.13
H -1.36 -1.07 1.39
H 0.69 -0.22 2.19
H 2.05 -0.26 1.05
H -0.20 1.94 2.27
H -2.58 -2.41 -0.25
C 0.62 1.11 -1.00
H -0.42 2.95 0.72
O 0.49 -1.38 0.47
S -0.81 -3.03 -1.76
H 0.18 2.34 -2.44
H 0.02 0.32 -1.46
H 1.67 0.90 -1.25
C 0.46 1.05 0.48
O 0.24 2.39 -1.48
H 0.45 -2.70 -1.46
C -0.86 -1.54 0.55
C -1.52 -2.26 -0.36

C=CC[C@@H](CC=O)CCN, C8H15NO:

Vibrational wavenumbers, cm⁻¹: 45, 69, 80, 103, 125, 140, 181, 220, 255, 290, 347, 361, 418, 438, 524, 634, 717, 770, 775, 844, 864, 905, 935, 943, 955, 991, 997, 1023, 1041, 1080, 1109, 1129, 1150, 1191, 1247, 1251, 1290, 1302, 1321, 1329, 1355, 1379, 1395, 1416, 1427, 1430, 1454, 1458, 1491, 1496, 1532, 1658, 1694, 1778, 2903, 2997, 3012, 3015, 3032, 3035, 3051, 3061, 3088, 3096, 3130, 3144, 3234, 3496, 3582
Zero-point energy: 581.5 kJ/mol
Entropy at 298.15 K (vibrations below 60 cm^-1 counted as 60): 451.0 J/(mol K)
Rotational constants (GHz): 1.389, 0.965, 0.693

25
C=CC[C@@H](CC=O)CCN C8H15NO
C 0.03 -1.25 1.14
C 1.13 -3.25 0.11
H 1.49 0.34 -0.47
C -0.76 1.15 1.20
H 1.07 -4.17 -0.46
C 0.41 1.82 1.87
H -0.62 -1.37 2.01
H 2.10 -2.95 0.48
H 1.03 -1.03 1.52
H -1.43 0.67 -2.67
H 0.83 1.59 -2.46
H -1.28 1.93 0.63
H 0.26 2.38 -1.01
H -1.45 -0.34 -0.10
C 0.47 0.24 -0.85
O 1.57 1.48 1.77
H -0.92 -2.86 -0.02
H -1.46 0.89 2.00
H 0.14 2.69 2.49
C -0.48 -0.06 0.32
C 0.04 -2.52 0.36
N -1.28 1.47 -2.07
H 0.46 -0.62 -1.52
H -1.49 2.29 -2.63
C 0.12 1.50 -1.64

COC(CC(C)C)(OC)Oc1ccccc1, C13H20O3:

Vibrational wavenumbers, cm⁻¹: 16, 24, 58, 62, 81, 109, 124, 153, 174, 205, 224, 226, 238, 255, 296, 327, 346, 360, 380, 420, 428, 449, 469, 519, 577, 620, 636, 698, 712, 764, 781, 843, 849, 871, 883, 923, 934, 977, 985, 986, 998, 1002, 1020, 1026, 1047, 1095, 1098, 1121, 1165, 1170, 1185, 1187, 1188, 1201, 1204, 1212, 1229, 1258, 1280, 1312, 1321, 1329, 1353, 1381, 1402, 1406, 1423, 1473, 1477, 1482, 1489, 1496, 1497, 1499, 1510, 1512, 1519, 1522, 1524, 1530, 1634, 1649, 3024, 3028, 3031, 3043, 3050, 3053, 3094, 3097, 3105, 3108, 3109, 3132, 3149, 3150, 3160, 3183, 3190, 3202, 3211, 3227
Zero-point energy: 818.0 kJ/mol
Entropy at 298.15 K (vibrations below 60 cm^-1 counted as 60): 552.6 J/(mol K)
Rotational constants (GHz): 0.755, 0.350, 0.328

36
COC(CC(C)C)(OC)Oc1ccccc1 C13H20O3
H -2.78 -2.21 -1.13
O 1.75 -0.56 -0.04
C 0.48 3.56 -0.62
C -1.06 3.84 1.20
H -1.42 -2.33 1.53
H -0.62 5.37 -0.25
H -1.51 -0.58 0.05
C -0.82 2.54 1.61
H -1.76 4.46 1.75
H 1.45 1.64 -0.74
H -2.18 -1.39 -2.57
H -0.37 -2.74 2.90
C 0.08 1.75 0.91
H 1.47 -2.07 -1.88
H 2.80 0.50 1.41
C 0.47 -2.15 -2.31
C 0.74 2.25 -0.21
H 0.98 3.95 -1.49
C -0.62 -1.97 2.18
H 3.74 -0.39 0.19
H -1.31 2.13 2.48
H -0.45 0.10 -1.17
O 0.31 0.50 1.44
H 2.94 -1.27 1.51
C -0.57 -0.73 -0.47
H -2.05 -3.15 -2.44
H -0.96 -1.08 2.71
C 0.53 -0.63 0.59
C -0.61 -2.05 -1.24
C -0.42 4.36 0.08
C 2.87 -0.42 0.84
H -0.46 -2.87 -0.53
C -1.99 -2.21 -1.88
H 0.39 -3.09 -2.85
H 0.36 -1.34 -3.03
O 0.57 -1.71 1.45